Distorted molecules, calculated positions (bohr) and forces (hartree/bohr, ±0.00018). Atoms in the order of the SMILES, hydrogens last

**COCN(C(=O)O)c1ccc(C)cc1**

Energy above the relaxed shape: 0.2461 hartree

Positions:
C1 3.388 5.883 1.161
O2 3.023 4.831 -1.228
C3 3.943 2.215 -0.972
N4 2.846 0.569 0.682
C5 4.077 0.019 2.979
O6 6.102 0.845 3.475
O7 2.650 -1.561 4.332
C8 0.360 -0.477 -0.011
C9 -1.854 0.982 -0.604
C10 -4.054 0.131 -1.381
C11 -4.368 -2.612 -1.587
C12 -7.035 -3.353 -2.547
C13 -2.285 -4.133 -1.223
C14 -0.126 -3.244 -0.468
H15 2.416 5.105 3.180
H16 5.573 5.819 1.518
H17 2.941 7.786 1.333
H18 3.410 1.664 -2.937
H19 5.588 2.255 -0.798
H20 3.381 -1.937 6.169
H21 -1.384 2.813 -0.470
H22 -5.700 0.949 -1.834
H23 -8.517 -2.702 -2.672
H24 -6.957 -4.505 -4.444
H25 -7.547 -5.076 -1.437
H26 -2.806 -6.024 -1.025
H27 1.474 -4.630 0.291

Forces:
C1 0.0507 -0.0176 0.0672
O2 -0.0158 -0.0221 0.0420
C3 -0.2489 0.0185 -0.1162
N4 -0.0574 -0.0338 0.0318
C5 -0.0265 -0.0019 -0.0270
O6 0.0214 0.0058 0.0141
O7 0.0139 -0.0202 0.0692
C8 -0.0395 -0.0649 -0.0238
C9 0.0973 -0.0090 0.0267
C10 -0.0032 -0.1286 -0.0041
C11 -0.0412 0.0904 -0.0297
C12 0.2836 -0.2325 0.0010
C13 -0.0918 -0.0182 -0.0078
C14 0.1487 0.0543 0.0724
H15 0.0182 0.0017 -0.0620
H16 -0.0373 -0.0009 0.0033
H17 -0.0146 0.0370 -0.0142
H18 0.0111 -0.0082 0.0143
H19 0.2632 0.0099 0.0336
H20 -0.0164 0.0197 -0.0702
H21 0.0011 0.0739 0.0050
H22 -0.0471 0.0525 -0.0117
H23 -0.2570 0.1675 -0.0107
H24 0.0113 0.0264 0.0245
H25 0.0045 0.0062 0.0031
H26 0.0074 -0.0366 -0.0069
H27 -0.0358 0.0306 -0.0236

**O=C[C@H](c1ccccc1)C(F)F**

Energy above the relaxed shape: 0.0695 hartree

Positions:
O1 -5.855 -1.121 0.527
C2 -3.868 -1.327 1.921
C3 -1.411 -2.132 1.026
C4 0.323 -0.073 0.432
C5 -0.594 1.964 -1.100
C6 1.155 4.060 -1.788
C7 3.516 4.125 -0.740
C8 4.339 1.869 0.957
C9 2.564 0.060 1.428
C10 -1.762 -3.962 -1.412
F11 -3.120 -5.965 -0.725
F12 0.495 -4.495 -2.142
H13 -4.016 -0.541 3.808
H14 -0.595 -3.276 2.465
H15 -2.481 1.880 -2.074
H16 0.424 5.405 -2.906
H17 4.821 5.664 -1.023
H18 6.130 2.212 1.846
H19 3.269 -1.433 2.804
H20 -2.765 -2.987 -2.915

Forces:
O1 0.0740 -0.0144 0.0472
C2 -0.0987 0.0372 -0.0472
C3 -0.0122 -0.0527 -0.0411
C4 -0.1017 0.0539 -0.0587
C5 0.0336 0.0115 -0.0210
C6 -0.0205 -0.0878 0.0565
C7 0.0218 -0.0637 0.0421
C8 -0.0286 0.0974 -0.0555
C9 0.1201 -0.0320 0.0709
C10 -0.0366 0.0683 0.0419
F11 0.0028 -0.0201 0.0017
F12 0.0476 -0.0322 -0.0198
H13 0.0016 -0.0028 0.0099
H14 0.0095 -0.0139 0.0124
H15 0.0210 0.0008 0.0169
H16 -0.0200 0.0498 -0.0391
H17 0.0011 0.0000 -0.0020
H18 0.0035 -0.0141 0.0051
H19 -0.0161 0.0145 -0.0193
H20 -0.0022 0.0003 -0.0009

**CCOC(=S)CCO**

Energy above the relaxed shape: 0.0657 hartree

Positions:
C1 -4.384 0.626 2.640
C2 -3.223 1.308 0.292
O3 -0.606 0.805 0.170
C4 0.819 1.251 -1.807
S5 -0.184 2.633 -4.465
C6 3.703 0.299 -1.442
C7 3.836 -2.340 -0.904
O8 2.900 -2.922 1.867
H9 -3.490 1.550 4.113
H10 -6.318 1.081 2.625
H11 -4.171 -1.309 2.768
H12 -3.547 3.390 -0.299
H13 -4.081 0.234 -1.264
H14 4.241 1.413 0.328
H15 4.655 0.881 -2.930
H16 5.673 -3.041 -0.867
H17 2.777 -3.801 -2.405
H18 1.320 -2.224 1.884

Forces:
C1 0.0053 0.0010 0.0047
C2 -0.0144 0.0565 -0.0888
O3 0.0200 -0.0147 0.0306
C4 0.0199 0.0059 -0.0382
S5 0.0086 -0.0120 0.0228
C6 -0.0986 0.0504 0.0896
C7 -0.0581 -0.0943 0.0272
O8 0.0661 -0.0123 -0.0604
H9 0.0146 0.0153 0.0353
H10 -0.0240 0.0065 -0.0018
H11 0.0005 -0.0437 0.0159
H12 0.0080 -0.0304 0.0124
H13 0.0010 0.0027 0.0003
H14 0.0030 -0.0156 -0.0235
H15 0.0458 0.0261 -0.0717
H16 0.0336 -0.0079 0.0030
H17 0.0195 0.0443 0.0397
H18 -0.0507 0.0222 0.0029

**CC(C)CCCc1ccncc1**

Energy above the relaxed shape: 0.0362 hartree

Positions:
C1 -1.880 -3.716 -3.652
C2 -2.526 -3.806 -0.845
C3 -5.368 -3.528 -0.470
C4 -1.124 -1.778 0.656
C5 1.739 -2.063 0.641
C6 2.666 -0.073 2.359
C7 2.685 2.526 1.518
C8 3.912 3.468 -0.614
C9 3.455 5.933 -1.383
N10 1.878 7.509 -0.195
C11 0.710 6.602 1.846
C12 1.048 4.161 2.763
H13 0.121 -4.046 -3.998
H14 -2.372 -1.875 -4.441
H15 -2.939 -5.150 -4.688
H16 -1.954 -5.652 -0.106
H17 -6.400 -5.005 -1.468
H18 -5.872 -3.628 1.524
H19 -6.012 -1.707 -1.195
H20 -1.648 0.082 -0.077
H21 -1.780 -1.837 2.618
H22 2.237 -3.971 1.258
H23 2.470 -1.848 -1.276
H24 2.368 -0.371 4.294
H25 5.091 -0.568 2.403
H26 5.218 2.297 -1.666
H27 4.399 6.687 -3.034
H28 -0.561 7.890 2.799
H29 0.035 3.547 4.429

Forces:
C1 -0.0006 -0.0007 0.0008
C2 -0.0029 0.0012 -0.0002
C3 0.0002 -0.0005 -0.0008
C4 -0.0090 -0.0118 -0.0095
C5 -0.0318 -0.0068 -0.0102
C6 0.1462 -0.0342 -0.0094
C7 -0.0303 0.0248 -0.0034
C8 0.0026 -0.0043 -0.0004
C9 0.0007 -0.0008 0.0024
N10 -0.0011 0.0003 -0.0006
C11 0.0016 0.0010 0.0027
C12 0.0004 0.0124 -0.0020
H13 0.0003 0.0000 -0.0002
H14 0.0001 0.0004 -0.0001
H15 0.0002 0.0004 0.0001
H16 0.0002 -0.0002 0.0002
H17 -0.0004 0.0000 0.0000
H18 -0.0001 -0.0001 0.0003
H19 0.0000 0.0000 0.0000
H20 0.0004 0.0005 -0.0004
H21 0.0004 -0.0002 -0.0002
H22 0.0018 0.0037 0.0031
H23 0.0013 0.0028 0.0024
H24 -0.0216 0.0003 0.0256
H25 -0.0572 0.0124 0.0010
H26 -0.0005 -0.0003 -0.0003
H27 0.0001 -0.0003 0.0001
H28 -0.0004 0.0005 -0.0001
H29 -0.0006 -0.0004 -0.0010